## Calculated conformers (isolated molecules, atoms numbered as in the SMILES, hydrogens last, machine-learned potential, ±0.1 kcal/mol)

### CC#CC[C@@H](O)[Si](C)(C)C

conformer: shape, relative energy (kcal/mol)
1: C3-C4-C5-O6 56°; C4-C5-O6-H17 -51°; C4-C5-Si7-C8 -179°, 0.00
2: C3-C4-C5-O6 -61°; C4-C5-O6-H17 56°; C4-C5-Si7-C8 44°, 0.90
3: C3-C4-C5-O6 177°; C4-C5-O6-H17 175°; C4-C5-Si7-C8 -157°, 1.84
4: C3-C4-C5-O6 -69°; C4-C5-O6-H17 -178°; C4-C5-Si7-C8 -71°, 3.46
5: C3-C4-C5-O6 67°; C4-C5-O6-H17 -170°; C4-C5-Si7-C8 -172°, 3.54

### CN(C)c1cc(S)n[nH]1

1: C1-N2-C4-C5 -153°; C5-C6-S7-H17 -180°, 0.00
2: C1-N2-C4-C5 -154°; C5-C6-S7-H17 0°, 0.87

### CO[C@@H](Cl)CCC(N)=O

1: C1-O2-C3-Cl4 71°; O2-C3-C5-C6 -179°; C3-C5-C6-C7 -63°; C5-C6-C7-N8 170°; C6-C7-N8-H18 -11°, 0.00
2: C1-O2-C3-Cl4 70°; O2-C3-C5-C6 57°; C3-C5-C6-C7 64°; C5-C6-C7-N8 -170°; C6-C7-N8-H18 -177°, 0.28
3: C1-O2-C3-Cl4 69°; O2-C3-C5-C6 -56°; C3-C5-C6-C7 179°; C5-C6-C7-N8 180°; C6-C7-N8-H18 177°, 0.90
4: C1-O2-C3-Cl4 68°; O2-C3-C5-C6 62°; C3-C5-C6-C7 175°; C5-C6-C7-N8 165°; C6-C7-N8-H18 -178°, 1.73

### CC(=O)Nc1cc(C(F)(F)F)cc(Cl)n1

1: C1-C2-N4-C5 -178°; C2-N4-C5-C6 -1°; C6-C7-C8-F9 75°, 0.00
2: C1-C2-N4-C5 -1°; C2-N4-C5-C6 -179°; C6-C7-C8-F9 151°, 3.90
3: C1-C2-N4-C5 -1°; C2-N4-C5-C6 2°; C6-C7-C8-F9 86°, 5.05

### C(=N\[C@@H]1CCCSCC1)/c1ccccc1

1: C1-N2-C3-C4 -117°; N2-C1-C10-C11 177°, 0.00
2: C1-N2-C3-C4 -121°; N2-C1-C10-C11 -179°, 0.28
3: C1-N2-C3-C4 -127°; N2-C1-C10-C11 -179°, 0.54
4: C1-N2-C3-C4 -109°; N2-C1-C10-C11 -180°, 1.02
5: C1-N2-C3-C4 35°; N2-C1-C10-C11 0°, 1.62

### CCOc1ccccc1CCC[C@@]12CCCC[C@@H]1CCCS2

1: C1-C2-O3-C4 -169°; C2-O3-C4-C5 -18°; C8-C9-C10-C11 45°; C9-C10-C11-C12 93°; C10-C11-C12-C13 -73°; C12 on C13 axial; S22 on C13 equatorial; C19 on C18 axial; C12 on C13 equatorial; C14 on C13 axial; C17 on C18 equatorial, 0.00
2: C1-C2-O3-C4 79°; C2-O3-C4-C5 3°; C8-C9-C10-C11 101°; C9-C10-C11-C12 176°; C10-C11-C12-C13 174°, 0.98
3: C1-C2-O3-C4 174°; C2-O3-C4-C5 85°; C8-C9-C10-C11 108°; C9-C10-C11-C12 178°; C10-C11-C12-C13 -166°, 2.16
4: C1-C2-O3-C4 -176°; C2-O3-C4-C5 -4°; C8-C9-C10-C11 106°; C9-C10-C11-C12 179°; C10-C11-C12-C13 -175°, 3.61
5: C1-C2-O3-C4 178°; C2-O3-C4-C5 1°; C8-C9-C10-C11 -103°; C9-C10-C11-C12 -177°; C10-C11-C12-C13 180°, 3.79